# Conformers (calculated, gas phase, atoms numbered as in the SMILES, hydrogens last, machine-learned potential, ±0.1 kcal/mol)

## CCO[C@H]1COC[C@@H](C(C)C)C[C@@H]1C

conformer,shape,relative energy (kcal/mol)
1,C1-C2-O3-C4 -173°; C2-O3-C4-C5 165°; C7-C8-C9-C10 62°,0.00
2,C1-C2-O3-C4 -177°; C2-O3-C4-C5 84°; C7-C8-C9-C10 62°,0.60
3,C1-C2-O3-C4 175°; C2-O3-C4-C5 84°; C7-C8-C9-C10 -56°,0.81
4,C1-C2-O3-C4 177°; C2-O3-C4-C5 153°; C7-C8-C9-C10 77°,0.88
5,C1-C2-O3-C4 -179°; C2-O3-C4-C5 83°; C7-C8-C9-C10 174°,1.22

## N[C@H]1CO[C@H]([N+](=O)[O-])C1

conformer,shape,relative energy (kcal/mol)
1,H10-N1-C2-C3 71°; O4-C5-N6-O7 -27°,0.00
2,H10-N1-C2-C3 -54°; O4-C5-N6-O7 155°,0.04
3,H10-N1-C2-C3 -178°; O4-C5-N6-O7 148°,0.10

## CP(C)[C@]1(CO)CCCC[C@H]1C(=O)N[C@H](N)n1nccc1CO

conformer,shape,relative energy (kcal/mol)
1,C1-P2-C4-C5 -25°; P2-C4-C5-O6 -66°; C4-C5-O6-H32 -180°; C10-C11-C12-O13 58°; C11-C12-N14-C15 -167°; P2 on C4 equatorial; C5 on C4 axial; C12 on C11 equatorial; hydrogen bond N14-H···O23 1.90 Å,0.00
2,C1-P2-C4-C5 -174°; P2-C4-C5-O6 -72°; C4-C5-O6-H32 -74°; C10-C11-C12-O13 -125°; C11-C12-N14-C15 175°; P2 on C4 equatorial; C5 on C4 axial; C12 on C11 equatorial; hydrogen bond O23-H···N16 1.99 Å,4.48
3,C1-P2-C4-C5 180°; P2-C4-C5-O6 -68°; C4-C5-O6-H32 58°; C10-C11-C12-O13 74°; C11-C12-N14-C15 179°; P2 on C4 equatorial; C5 on C4 axial; C12 on C11 equatorial; hydrogen bond N14-H···O23 2.05 Å; hydrogen bond O23-H···N16 2.05 Å,5.48
4,C1-P2-C4-C5 -25°; P2-C4-C5-O6 -63°; C4-C5-O6-H32 -78°; C10-C11-C12-O13 57°; C11-C12-N14-C15 15°; P2 on C4 equatorial; C5 on C4 axial; C12 on C11 equatorial; hydrogen bond O23-H···N16 1.98 Å,6.27
5,C1-P2-C4-C5 -56°; P2-C4-C5-O6 178°; C4-C5-O6-H32 68°; C10-C11-C12-O13 -123°; C11-C12-N14-C15 -176°; P2 on C4 equatorial; C5 on C4 axial; C12 on C11 equatorial; hydrogen bond N14-H···O6 2.18 Å,9.35